**Conformers of CCOc1nc2ccccc2c2c1C[C@H](C=O)C2, computed (gas phase, atoms numbered as in the SMILES, hydrogens last, machine-learned potential, ±0.004 eV)**

| conformer | shape | relative energy (eV) |
| --- | --- | --- |
| 1 | C1-C2-O3-C4 180°; C2-O3-C4-N5 0°; C14-C15-C16-O17 -125° | 0.000 |
| 2 | C1-C2-O3-C4 -81°; C2-O3-C4-N5 -2°; C14-C15-C16-O17 -126° | 0.015 |
| 3 | C1-C2-O3-C4 180°; C2-O3-C4-N5 1°; C14-C15-C16-O17 -121° | 0.026 |
| 4 | C1-C2-O3-C4 -82°; C2-O3-C4-N5 0°; C14-C15-C16-O17 -121° | 0.041 |
| 5 | C1-C2-O3-C4 -179°; C2-O3-C4-N5 0°; C14-C15-C16-O17 128° | 0.044 |